Enthalpies of isomers, computed (gas phase, 298.15 K)

**C8H8O4S (±2 kJ/mol)**

isomer                      enthalpy above the lowest of these (kJ/mol)
CS(=O)(=O)c1cccc(C(=O)O)c1  0
CS(=O)(=O)c1ccc(C(=O)O)cc1  1
COC(=O)c1cscc1OC(C)=O       14
CS(=O)(=O)c1ccccc1C(=O)O    18
COC(=O)c1cscc1C(=O)OC       25
CS(=O)(=O)Oc1ccc(C=O)cc1    77

**C5H4FNO (±0.8 kJ/mol)**

isomer           enthalpy above the lowest of these (kJ/mol)
N#C/C=C/C(=O)CF  0
N#C/C=C\C(=O)CF  10

**C11H12N2O2 (±3 kJ/mol)**

isomer                         enthalpy above the lowest of these (kJ/mol)
CC(C)c1nc2ccc(C(=O)O)cc2[nH]1  0
CC(C)c1ccc2nc(C(=O)O)[nH]c2c1  13
CCc1ccc2nc(OC(C)=O)[nH]c2c1    56
CC(=O)Nc1ccc2cc(CN)oc2c1       109
CC(=O)Nc1cc2ccc(CN)cc2o1       112
CN(C)c1cc2ccc(C(N)=O)cc2o1     118
CN(C)c1ccc2cc(C(N)=O)oc2c1     135
COCc1cc(-c2ccc(N)cc2)on1       294